**Calculated electron affinities of radicals (isolated molecules, 298.15 K, machine-learned potential, ±0.02 eV)**

radical: anion, electron affinity (eV)
[CH2]C(=O)NC1COC(CC)C1: [CH2-]C(=O)NC1COC(CC)C1, 1.697
[CH2]C(=O)OC1COC(CC)C1: [CH2-]C(=O)OC1COC(CC)C1, 1.940
CCC1C[C](S(C)(=O)=O)CO1: CCC1C[C-](S(C)(=O)=O)CO1, 2.074
CCC1CC([S])CO1: CCC1CC([S-])CO1, 2.339
[CH2]S(=O)(=O)C1COC(CC)C1: [CH2-]S(=O)(=O)C1COC(CC)C1, 2.379
CCC1CC([N]C(C)=O)CO1: CCC1CC([N-]C(C)=O)CO1, 2.866